# Conformers, calculated (gas phase, atoms numbered as in the SMILES, hydrogens last, machine-learned potential, ±0.1 kcal/mol)

## CN[C@@H](N)O[C@H]1Cc2cc(CN)cc(C#N)c2[C@@H](S(C)(=O)=O)C1

conformer,shape,ΔE (kcal/mol)
1,C1-N2-C3-N4 177°; N2-C3-N4-H29 62°; N2-C3-O5-C6 166°; C3-O5-C6-C7 102°; C9-C10-C11-N12 -89°,0.00
2,C1-N2-C3-N4 65°; N2-C3-N4-H29 67°; N2-C3-O5-C6 64°; C3-O5-C6-C7 134°; C9-C10-C11-N12 90°,0.18
3,C1-N2-C3-N4 74°; N2-C3-N4-H29 -70°; N2-C3-O5-C6 70°; C3-O5-C6-C7 86°; C9-C10-C11-N12 -42°,0.29
4,C1-N2-C3-N4 -178°; N2-C3-N4-H29 176°; N2-C3-O5-C6 121°; C3-O5-C6-C7 73°; C9-C10-C11-N12 149°,0.57
5,C1-N2-C3-N4 -67°; N2-C3-N4-H29 -164°; N2-C3-O5-C6 -178°; C3-O5-C6-C7 176°; C9-C10-C11-N12 147°,1.18

## CCO[C@@]1(NC(=O)O)[C@@H](C(F)(F)F)[C@@H]1C

conformer,shape,ΔE (kcal/mol)
1,C1-C2-O3-C4 -168°; C2-O3-C4-N5 -65°; O3-C4-N5-C6 93°; C4-N5-C6-O7 9°; N5-C6-O8-H22 -179°,0.00
2,C1-C2-O3-C4 -170°; C2-O3-C4-N5 -61°; O3-C4-N5-C6 -70°; C4-N5-C6-O7 -15°; N5-C6-O8-H22 178°,0.87
3,C1-C2-O3-C4 -172°; C2-O3-C4-N5 -65°; O3-C4-N5-C6 89°; C4-N5-C6-O7 -166°; N5-C6-O8-H22 179°,1.26
4,C1-C2-O3-C4 175°; C2-O3-C4-N5 71°; O3-C4-N5-C6 78°; C4-N5-C6-O7 11°; N5-C6-O8-H22 -178°,2.09
5,C1-C2-O3-C4 108°; C2-O3-C4-N5 -63°; O3-C4-N5-C6 -69°; C4-N5-C6-O7 -16°; N5-C6-O8-H22 178°,2.18

## CCO[C@@]1(NC(=O)O)[C@@H](C)[C@H]1C(F)(F)F

conformer,shape,ΔE (kcal/mol)
1,C1-C2-O3-C4 -169°; C2-O3-C4-N5 -66°; O3-C4-N5-C6 94°; C4-N5-C6-O7 9°; N5-C6-O8-H22 -179°,0.00
2,C1-C2-O3-C4 170°; C2-O3-C4-N5 67°; O3-C4-N5-C6 -92°; C4-N5-C6-O7 -8°; N5-C6-O8-H22 179°,0.22
3,C1-C2-O3-C4 170°; C2-O3-C4-N5 63°; O3-C4-N5-C6 79°; C4-N5-C6-O7 12°; N5-C6-O8-H22 -178°,0.86
4,C1-C2-O3-C4 171°; C2-O3-C4-N5 67°; O3-C4-N5-C6 -88°; C4-N5-C6-O7 167°; N5-C6-O8-H22 -179°,1.47
5,C1-C2-O3-C4 -72°; C2-O3-C4-N5 -54°; O3-C4-N5-C6 99°; C4-N5-C6-O7 6°; N5-C6-O8-H22 -179°,1.94